**Reaction energies, calculated (gas phase, 298.15 K, ±0.03 eV)**

reaction: type | reaction enthalpy (eV)
OOCC=CS + Br (hydrogen bromide) ⇌ OOCCC(S)Br: addition of hydrogen bromide to the C=C bond | -0.665
C=CC(N)C(=O)NCC(F)(F)F + O (water) ⇌ NC(CCO)C(=O)NCC(F)(F)F: addition of water to the C=C bond | -0.515
CC(=O)NC(=O)CCC=O + O (water) ⇌ CC(=O)O (acetic acid) + NC(=O)CCC=O: hydrolysis of the C(=O)-N bond | -0.119
CC1CCN(CO)C1 + ClCl (chlorine) ⇌ CC1(Cl)CCN(CO)C1 + Cl (hydrogen chloride): chlorination of a saturated carbon | -1.394